Computed reaction thermochemistry (gas phase, 298.15 K, ±0.7 kcal/mol)

| reaction | reaction enthalpy (kcal/mol) | ΔG (kcal/mol) |
| --- | --- | --- |
| C#Cc1cc(SC)on1 + nitric acid (O[N+](=O)[O-]) → C#Cc1noc(SC)c1[N+](=O)[O-] + water (O) | -24.5 | -22.7 |
| C#Cc1cc(SC)on1 + chlorine (ClCl) → C#Cc1cc(SCCl)on1 + hydrogen chloride (Cl) | -25.5 | -24.8 |
| CS(=O)(=O)c1cccc2ccc(C(F)(F)F)cc12 + chlorine (ClCl) → CS(=O)(=O)c1cccc2ccc(C(F)(F)F)c(Cl)c12 + hydrogen chloride (Cl) | -12.9 | -11.7 |
| CS(=O)(=O)c1cccc2ccc(C(F)(F)F)cc12 + chlorine (ClCl) → O=S(=O)(CCl)c1cccc2ccc(C(F)(F)F)cc12 + hydrogen chloride (Cl) | -23.0 | -22.0 |
| CP(C)(=O)CC(F)(F)F + methane (C) → CC(F)(F)F + trimethylphosphine oxide (CP(C)(C)=O) | -2.6 | -3.8 |
| CP(C)(=O)CC(F)(F)F + methane (C) → CCP(C)(C)=O + fluoroform (FC(F)F) | 7.0 | 4.7 |
| CC(=O)Oc1cc(C(F)F)no1 + chlorine (ClCl) → O=C(CCl)Oc1cc(C(F)F)no1 + hydrogen chloride (Cl) | -21.5 | -20.7 |
| CC(=O)Oc1cc(C(F)F)no1 + nitric acid (O[N+](=O)[O-]) → CC(=O)Oc1onc(C(F)F)c1[N+](=O)[O-] + water (O) | -19.5 | -17.4 |
| O=CC1CC(C(F)(F)F)CO1 + methanol (CO) → COC(O)C1CC(C(F)(F)F)CO1 | -16.1 | -2.6 |
| O=CC1CC(C(F)(F)F)CO1 + hydrogen cyanide (C#N) → N#CC(O)C1CC(C(F)(F)F)CO1 | -16.9 | -5.0 |
| C=C(F)c1cccc(CC)c1 + chlorine (ClCl) → C=C(F)c1cccc(CCCl)c1 + hydrogen chloride (Cl) | -28.7 | -28.2 |
| C=C(F)c1cccc(CC)c1 + 1,3-butadiene (C=CC=C) → CCc1cccc(C2(F)CC=CCC2)c1 | -40.0 | -24.8 |
| CC(=O)C(C(=O)O)C(=O)O + hydrogen ([H][H]) → CC(O)C(C(=O)O)C(=O)O | -16.8 | -7.6 |
| CC(=O)C(C(=O)O)C(=O)O → CC(=O)CC(=O)O + carbon dioxide (O=C=O) | -9.4 | -21.3 |
| CS(=O)(=O)C=CC[SiH3] + hydrogen bromide (Br) → CS(=O)(=O)C(Br)CC[SiH3] | -13.5 | -2.6 |
| CS(=O)(=O)C=CC[SiH3] + water (O) → CS(=O)(=O)C(O)CC[SiH3] | -10.8 | 0.5 |